A distorted molecule: computed forces (hartree/bohr, ±0.00018) and positions (bohr); atoms in the order of the SMILES, hydrogens last

C#C[C@H](/C=C\c1ccc(OC)cc1)OC=C

Energy above the relaxed shape: 0.0259 hartree

atom Fx Fy Fz x y z
C1 -0.0047 -0.0019 0.0025 -6.773 -4.943 3.443
C2 -0.0030 -0.0075 0.0070 -5.553 -3.185 2.688
C3 0.0314 0.0131 -0.0045 -3.995 -1.096 1.926
C4 -0.0553 -0.0146 0.0226 -2.976 0.413 4.128
C5 0.0275 0.0189 -0.0124 -0.705 1.354 4.412
C6 -0.0195 -0.0174 0.0113 1.325 1.420 2.499
C7 -0.0559 0.0289 -0.0200 0.921 1.522 -0.066
C8 0.0081 -0.0170 -0.0288 2.844 1.647 -1.796
C9 0.0141 0.0047 0.0393 5.321 1.220 -1.070
O10 -0.0150 0.0046 -0.0284 7.394 1.135 -2.565
C11 0.0285 -0.0387 0.0119 6.860 1.323 -5.266
C12 -0.0592 0.0041 -0.0056 5.852 1.024 1.543
C13 0.0790 0.0032 -0.0109 3.748 1.103 3.280
O14 -0.0146 0.0159 -0.0009 -5.287 0.585 0.319
C15 0.0123 -0.0177 -0.0224 -5.854 -0.200 -2.040
C16 -0.0278 0.0596 0.0095 -5.156 -2.441 -3.120
H17 -0.0008 -0.0033 -0.0002 -7.939 -6.402 4.157
H18 -0.0019 -0.0070 -0.0028 -2.319 -1.757 0.911
H19 0.0129 -0.0022 -0.0143 -4.345 0.630 5.719
H20 -0.0004 -0.0015 0.0033 -0.260 2.331 6.149
H21 0.0326 -0.0099 0.0085 -1.091 1.939 -0.745
H22 -0.0044 0.0038 0.0042 2.436 1.747 -3.803
H23 -0.0020 0.0124 -0.0028 6.000 3.085 -5.748
H24 0.0096 0.0141 0.0044 5.623 -0.288 -5.858
H25 -0.0242 0.0080 0.0029 8.794 1.043 -6.103
H26 0.0167 -0.0039 0.0126 7.771 0.895 2.053
H27 -0.0047 -0.0019 0.0050 4.267 1.041 5.249
H28 0.0080 -0.0156 0.0100 -6.804 1.333 -3.116
H29 -0.0043 -0.0050 -0.0198 -5.701 -2.667 -5.018
H30 0.0169 -0.0261 0.0187 -4.385 -3.949 -2.155

Bond to hydrogen, length, relaxed length, force on H away from its neighbour:
C1–H17 2.000 2.006 0.0028
C3–H18 2.068 2.065 0.0021
C4–H19 2.110 2.044 -0.0194
C5–H20 2.042 2.050 0.0020
C7–H21 2.164 2.043 -0.0349
C8–H22 2.050 2.037 -0.0031
C11–H23 2.019 2.061 0.0123
C11–H24 2.116 2.061 -0.0176
C11–H25 2.126 2.050 -0.0242
C12–H26 1.990 2.041 0.0196
C13–H27 2.037 2.044 0.0037
C15–H28 2.100 2.042 -0.0201
C16–H29 1.988 2.038 0.0207
C16–H30 1.949 2.036 0.0361